## Calculated molecules in contact (isolated molecules, best geometry found, against the relaxed molecules far apart, from a machine-learned potential, ±0.1 kcal/mol)

pair: binding energy (kcal/mol)
O=C1C[C@@H]1Cl with CC(C)=O: 6.9
OC=O with CC(=O)O: 16.4
CN(C)CN with c1ccoc1: 4.4
COCCP with Clc1ccccc1: 3.0
S[C@@H]1C=N1 with CC(C)=O: 5.7
NCCOC=O with Oc1ccccc1: 10.0
C[SiH2]CCl with CN(C)C: 4.9
Fc1ccccc1 with [SiH4]: 2.2

18
O=C1C[C@@H]1Cl and CC(C)=O, binding energy 6.9 kcal/mol
O -0.4435 0.6118 -2.0295
C 0.4065 1.2191 -1.4490
C 0.8027 2.4318 -0.7256
C 1.8300 1.3187 -1.0902
Cl 3.0100 1.6213 -2.3445
H 0.8471 3.3496 -1.2973
H 0.5674 2.5225 0.3256
H 2.2064 0.7307 -0.2680
C -1.8303 -1.0862 1.7576
C -0.5452 -0.8857 1.0019
C -0.1975 -1.9263 -0.0262
O 0.1665 0.0788 1.2027
H -2.0245 -0.2353 2.4021
H -2.6543 -1.2258 1.0580
H -1.7596 -1.9948 2.3565
H -0.3577 -2.9293 0.3667
H 0.8304 -1.8061 -0.3537
H -0.8547 -1.7947 -0.8870

13
OC=O and CC(=O)O, binding energy 16.4 kcal/mol
O 0.8363 -1.9585 1.4813
C 0.8013 -1.0940 2.4630
O 0.4672 0.0712 2.3784
H 0.5487 -1.5170 0.6376
H 1.1152 -1.5392 3.4088
C -0.7162 0.9715 -2.2023
C -0.2878 0.3865 -0.8945
O 0.0683 -0.7740 -0.7675
O -0.3332 1.2528 0.0977
H -0.6885 0.2103 -2.9725
H -1.7201 1.3785 -2.1051
H -0.0526 1.7941 -2.4604
H -0.0386 0.8178 0.9354

24
CN(C)CN and c1ccoc1, binding energy 4.4 kcal/mol
C 0.7511 2.6925 -0.7305
N 0.1428 1.5801 -0.0216
C -1.2944 1.5904 -0.2255
C 0.4770 1.6725 1.4032
N 0.0632 0.5600 2.2148
H 0.3705 3.6659 -0.3845
H 0.5450 2.6074 -1.7961
H 1.8301 2.6754 -0.5849
H -1.5115 1.5325 -1.2910
H -1.7633 2.5041 0.1736
H -1.7490 0.7267 0.2555
H 0.0428 2.5873 1.8356
H 1.5617 1.7645 1.4616
H 0.3461 -0.3190 1.8018
H -0.9389 0.5357 2.3298
C -0.0002 -3.9220 -0.9555
C 0.1635 -2.7202 -1.7199
C 0.2835 -1.7124 -0.8230
O 0.2062 -2.2003 0.4485
C 0.0341 -3.5459 0.3443
H -0.1257 -4.9241 -1.3242
H 0.1897 -2.6229 -2.7901
H 0.4187 -0.6453 -0.8931
H -0.0429 -4.0828 1.2711